Bond lengths and angles of CC(=O)N[C@@H]1[C@@H]2C[C@](F)(Cl)[C@H]2N[C@@]1(O)Oc1nnn[nH]1, computed (isolated molecules, atoms numbered as in the SMILES, hydrogens last)

bond: length (Å)
C1-C2: 1.507
C2=O3: 1.217
C2-N4: 1.365
N4-C5: 1.442
C5-C6: 1.516
C6-C7: 1.546
C7-C8: 1.564
C8-F9: 1.360
C8-Cl10: 1.764
C8-C11: 1.543
C11-N12: 1.442
N12-C13: 1.444
C13-O14: 1.375
C13-O15: 1.476
O15-C16: 1.318
C16:N17: 1.314
N17:N18: 1.367
N18:N19: 1.280
N19:N20: 1.355
C13-C5: 1.586
N20:C16: 1.337
C11-C6: 1.503

angle: value (degrees)
C1-C2-O3: 122.8
C1-C2-N4: 115.8
O3-C2-N4: 121.4
C2-N4-C5: 119.2
N4-C5-C6: 114.0
N4-C5-C13: 109.0
C6-C5-C13: 96.9
C5-C6-C7: 142.0
C5-C6-C11: 101.2
C7-C6-C11: 88.2
C6-C7-C8: 84.1
C7-C8-F9: 110.9
C7-C8-Cl10: 118.5
C7-C8-C11: 86.2